Vibrations, calculated (isolated molecules, harmonic)

**CN(C)C[C@H](CO)C(F)F, C6H13F2NO**

Harmonic vibrations (cm^-1): 59, 79, 97, 136, 152, 196, 242, 261, 267, 338, 364, 410, 420, 458, 506, 556, 717, 719, 885, 900, 927, 960, 1057, 1066, 1071, 1109, 1118, 1126, 1150, 1176, 1195, 1216, 1269, 1294, 1301, 1343, 1356, 1396, 1400, 1426, 1438, 1448, 1474, 1492, 1497, 1499, 1510, 1515, 1519, 1525, 2963, 2968, 2973, 3005, 3060, 3075, 3086, 3087, 3094, 3096, 3132, 3139, 3606
Zero-point energy: 124.3 kcal/mol
Entropy at 298.15 K (vibrations below 60 cm^-1 counted as 60): 434.4 J/(mol K)
Rotational constants (GHz): 1.707, 0.850, 0.714

**C=C(CO/C=C/CO)C(N)=O, C7H11NO3**

Harmonic vibrations (cm^-1): 36, 59, 66, 113, 118, 156, 206, 284, 299, 325, 355, 375, 402, 466, 492, 536, 579, 612, 683, 704, 782, 821, 827, 934, 968, 977, 989, 1002, 1037, 1052, 1132, 1140, 1193, 1236, 1249, 1286, 1306, 1349, 1383, 1384, 1408, 1429, 1448, 1513, 1517, 1631, 1690, 1703, 1766, 3017, 3020, 3078, 3100, 3156, 3189, 3200, 3257, 3572, 3706, 3834
Zero-point energy: 113.1 kcal/mol
Entropy at 298.15 K (vibrations below 60 cm^-1 counted as 60): 455.4 J/(mol K)
Rotational constants (GHz): 3.040, 0.406, 0.372